**Reaction energies (calculated, isolated molecules, 298.15 K, from a machine-learned potential, ±0.6 kcal/mol)**

reaction	type	heat of reaction (kcal/mol)	Gibbs energy of reaction (kcal/mol)
C#CCN=CCC#N + methane (C) → propyne (C#CC) + CN=CCC#N	exchange of groups with methane	-0.2	-1.5
C#CCN=CCC#N + hydrogen ([H][H]) → C#CCNCCC#N	hydrogenation of the C=N bond	-24.5	-15.5
C#CCN=CCCl + methane (C) → acetylene (C#C) + CCN=CCCl	exchange of groups with methane	3.3	3.3
C#CCN=CCCl + water (O) → C#CCN=CCO + hydrogen chloride (Cl)	exchange of chlorine for hydroxyl	2.7	3.5
C#CCN=CCN + methane (C) → C#CCN=CC + methylamine (CN)	exchange of groups with methane	4.4	2.6
C#CCN=CCN + methane (C) → C#CCN=C + ethylamine (CCN)	exchange of groups with methane	8.8	7.2
C#CCN=CCOC + methane (C) → propyne (C#CC) + CN=CCOC	exchange of groups with methane	0.3	-1.1
C#CCN=CCOC + methane (C) → C#CCN=CC + dimethyl ether (COC)	exchange of groups with methane	2.9	1.3
C(=NCC1CC1)c1cccs1 + hydrogen ([H][H]) → CCCCN=Cc1cccs1	opening of the three-membered ring with hydrogen	-35.8	-27.8
C(=NCC1CC1)c1cccs1 + hydrogen ([H][H]) → c1csc(CNCC2CC2)c1	hydrogenation of the C=N bond	-17.0	-8.2
C(Cc1ccccc1)=NCC1CC1 + hydrogen ([H][H]) → c1ccc(CCNCC2CC2)cc1	hydrogenation of the C=N bond	-20.8	-12.0
C(Cc1ccccc1)=NCC1CC1 + chlorine (ClCl) → ClC(N=CCc1ccccc1)C1CC1 + hydrogen chloride (Cl)	chlorination of a saturated carbon	-31.2	-30.4
C=C(C)C=NCC(C)=O + methanol (CO) → C=C(C)C=NCC(C)(O)OC	addition of methanol to the carbonyl group	-11.8	2.0
C=C(C)C=NCC(C)=O + hydrogen ([H][H]) → C=C(C)C=NCC(C)O	hydrogenation of the C=O bond	-16.9	-7.6
C=C(C)C=NCCc1ccccc1 + hydrogen bromide (Br) → CC(C=NCCc1ccccc1)CBr	addition of hydrogen bromide to the C=C bond	-12.0	-1.1
C=C(C)C=NCCc1ccccc1 + chlorine (ClCl) → C=C(C)C=NC(Cl)Cc1ccccc1 + hydrogen chloride (Cl)	chlorination of a saturated carbon	-32.0	-31.5